Computed isomers (isolated molecules, 298.15 K, from a machine-learned potential, ±1 kJ/mol):

C12H18N6O2S3Si:

isomer: relative enthalpy (kJ/mol)
- C#Cc1n[nH]nc1C[C@@H]([Si@@](C)(CSC)c1nscc1N)S(N)(=O)=O: 6
- C#Cc1n[nH]nc1C[C@@H]([Si@](C)(CSC)c1nscc1N)S(N)(=O)=O: 0

C14H19NO:

- COc1ccc([C@@H]2C[C@@H]2/C=C\N(C)C)cc1: 18
- COc1ccc([C@@H]2C[C@H]2/C=C\N(C)C)cc1: 11
- COc1ccc([C@@H]2C[C@H]2/C=C/N(C)C)cc1: 0
- COc1ccc([C@@H]2C[C@@H]2/C=C/N(C)C)cc1: 0

C10H17NOS:

- O/N=C\[C@@H]1CC[C@@H]2CCSC[C@@H]2C1: 21
- O/N=C\[C@@H]1CC[C@@H]2CCSC[C@H]2C1: 7
- O/N=C/[C@@H]1CC[C@@H]2CCSC[C@H]2C1: 4
- O/N=C/[C@@H]1CC[C@H]2CCSC[C@@H]2C1: 0

C7H9NO2:

- C#CC/C=N\CCC(=O)O: 12
- C#CC/C=N/CCC(=O)O: 0

C14H20:

- CC[C@@H]1CCCC[C@@H]1c1ccccc1: 10
- CC[C@@H]1CCCC[C@H]1c1ccccc1: 0

C7H12BrNO:

- C=C(Br)CO/C=C\N(C)C: 0
- C=C(Br)CO/C=C/N(C)C: 0

C11H11F3S:

- FC(F)(F)c1ccc([C@@H]2CC[C@@H]2S)cc1: 5
- FC(F)(F)c1ccc([C@@H]2CC[C@H]2S)cc1: 0

C5H13OPSi:

- CP(C)C/C(O)=C/[SiH3]: 104
- CP(C)/C=C(\O)C[SiH3]: 95
- CP(C)CC(=O)C[SiH3]: 63
- C[Si](C)(C)C[P@@H]C=O: 0